Computed positions (Å) and forces (eV/Å, ±0.009), distorted molecules. Atoms in the order of the SMILES, hydrogens last

CN(C)C1=CCC1

Energy above the relaxed shape: 1.030 eV

atom x y z Fx Fy Fz
C1 1.724 0.130 1.231 0.052 0.023 -0.013
N2 0.885 -0.535 0.259 0.139 0.161 -0.124
C3 1.557 -0.853 -0.985 0.040 0.022 -0.019
C4 -0.374 0.007 0.135 1.174 -0.331 -0.034
C5 -1.113 0.893 0.839 1.559 -0.675 1.392
C6 -2.270 0.520 0.080 -3.090 6.349 -4.085
C7 -1.470 -0.316 -0.852 0.764 -1.953 0.261
H8 2.003 1.143 0.913 -0.001 -0.015 0.010
H9 1.193 0.200 2.178 -0.017 -0.003 0.005
H10 2.632 -0.451 1.383 -0.005 0.001 -0.003
H11 0.879 -1.394 -1.640 -0.014 -0.007 0.005
H12 2.416 -1.488 -0.778 0.002 -0.008 -0.003
H13 1.907 0.046 -1.511 -0.001 -0.020 0.008
H14 -0.928 1.494 1.715 -0.103 -0.038 -0.026
H15 -3.197 0.234 0.454 -1.233 -1.176 1.058
H16 -2.671 1.564 -0.598 0.718 -2.417 1.595
H17 -1.281 -0.022 -1.884 -0.303 0.314 0.163
H18 -1.824 -1.347 -0.828 0.318 -0.228 -0.190

Bond to hydrogen, length, relaxed length, force on H away from its neighbour:
C1–H8 1.098 1.098 -0.017
C1–H9 1.088 1.088 0.012
C1–H10 1.089 1.089 -0.005
C3–H11 1.087 1.087 0.009
C3–H12 1.088 1.088 0.006
C3–H13 1.099 1.099 -0.021
C5–H14 1.078 1.078 -0.060
C6–H15 1.040 1.091 1.803
C6–H16 1.308 1.090 -2.976
C7–H17 1.090 1.090 -0.122
C7–H18 1.090 1.090 0.108

C=CCCc1cccc(CCl)c1

Energy above the relaxed shape: 0.536 eV

atom x y z Fx Fy Fz
C1 -2.456 -0.899 -2.618 0.014 -0.005 0.015
C2 -1.346 -0.926 -1.881 0.009 0.014 -0.034
C3 0.018 -0.605 -2.409 -0.027 -0.005 0.032
C4 0.656 0.611 -1.717 -0.016 -0.029 0.025
C5 0.882 0.381 -0.247 0.040 -0.033 -0.026
C6 1.978 -0.365 0.189 -0.027 0.025 -0.016
C7 2.173 -0.619 1.542 -0.015 -0.008 0.002
C8 1.270 -0.132 2.479 0.021 -0.017 -0.042
C9 0.172 0.615 2.062 0.110 -0.025 0.248
C10 -0.812 1.133 3.059 1.407 0.486 3.205
Cl11 -2.133 -0.055 3.349 0.113 0.082 0.005
C12 -0.011 0.866 0.704 -0.049 0.047 0.030
H13 -3.421 -1.133 -2.191 -0.002 0.003 -0.003
H14 -2.425 -0.647 -3.671 -0.001 0.002 0.006
H15 -1.415 -1.182 -0.830 -0.002 -0.006 0.009
H16 0.675 -1.467 -2.265 0.009 -0.003 0.003
H17 -0.043 -0.418 -3.481 -0.001 0.008 -0.024
H18 1.609 0.828 -2.200 0.017 0.012 -0.008
H19 0.012 1.480 -1.858 -0.008 0.006 -0.007
H20 2.686 -0.743 -0.537 0.008 -0.002 -0.002
H21 3.031 -1.191 1.864 0.007 -0.005 0.008
H22 1.417 -0.330 3.533 -0.011 0.017 0.002
H23 -0.261 1.348 4.220 -1.653 -0.597 -3.593
H24 -1.298 2.040 2.712 0.066 0.027 0.176
H25 -0.868 1.445 0.382 -0.009 0.006 -0.012

Bond to hydrogen, length, relaxed length, force on H away from its neighbour:
C1–H13 1.081 1.081 0.000
C1–H14 1.083 1.083 -0.005
C2–H15 1.084 1.084 0.010
C3–H16 1.093 1.093 0.008
C3–H17 1.090 1.090 0.025
C4–H18 1.090 1.090 0.021
C4–H19 1.091 1.091 0.010
C6–H20 1.082 1.082 0.007
C7–H21 1.080 1.080 0.011
C8–H22 1.082 1.082 -0.003
C10–H23 1.303 1.086 -3.999
C10–H24 1.086 1.086 -0.063
C12–H25 1.083 1.083 0.014

NC(=O)/C(O)=C/C(=O)CC1CC1

Energy above the relaxed shape: 0.216 eV

atom x y z Fx Fy Fz
N1 -2.404 1.459 3.471 0.591 0.814 0.183
C2 -1.486 1.698 2.520 0.490 0.564 0.625
O3 -0.670 2.608 2.568 -0.322 -0.331 -0.086
C4 -1.513 0.725 1.410 0.321 0.238 -1.037
O5 -2.449 -0.206 1.476 -0.186 0.019 0.460
C6 -0.659 0.860 0.364 0.200 -0.899 -0.431
C7 -0.681 -0.117 -0.736 -1.545 -0.973 0.313
O8 -1.540 -1.046 -0.779 1.094 1.384 0.408
C9 0.331 -0.037 -1.823 0.726 1.683 -0.477
C10 1.698 -0.448 -1.327 -0.141 1.063 1.234
C11 1.971 -1.889 -1.112 0.181 -0.284 -0.942
C12 2.639 -1.105 -2.239 1.382 -0.482 -0.596
H13 -3.061 0.739 3.404 -0.771 -1.019 -0.250
H14 -2.418 2.057 4.265 0.001 0.328 0.338
H15 -2.323 -0.735 0.662 -0.109 -0.497 -0.525
H16 0.108 1.614 0.387 -0.091 0.183 0.071
H17 0.022 -0.651 -2.656 -0.128 -0.254 -0.097
H18 0.424 1.030 -2.195 -0.276 -1.046 0.389
H19 2.142 0.231 -0.585 -0.291 -0.270 -0.365
H20 1.213 -2.576 -1.433 -0.284 -0.190 0.067
H21 2.584 -2.230 -0.304 0.159 0.067 0.270
H22 3.729 -0.924 -2.143 -0.960 0.032 0.023
H23 2.333 -1.265 -3.275 -0.040 -0.125 0.425

Bond to hydrogen, length, relaxed length, force on H away from its neighbour:
N1–H13 0.977 1.001 1.287
N1–H14 0.994 1.002 0.467
O5–H15 0.979 0.995 0.691
C6–H16 1.076 1.078 0.065
C9–H17 1.080 1.089 0.256
C9–H18 1.134 1.092 -1.135
C10–H19 1.099 1.081 -0.531
C11–H20 1.072 1.081 0.302
C11–H21 1.070 1.078 0.274
C12–H22 1.109 1.080 -0.936
C12–H23 1.092 1.080 -0.374

C#CC[C@@H](CO)COC(C)=O

Energy above the relaxed shape: 8.564 eV

atom x y z Fx Fy Fz
C1 1.250 3.752 1.133 -1.421 -10.199 -7.465
C2 1.183 2.824 0.267 0.345 6.530 6.075
C3 1.058 1.667 -0.436 -3.151 -3.829 -2.408
C4 1.008 0.302 0.465 7.925 2.254 -2.160
C5 0.073 0.265 1.553 -1.165 -2.638 0.980
O6 0.374 -1.033 2.374 16.864 22.044 16.807
C7 1.172 -0.843 -0.541 -2.780 6.872 -4.456
O8 -0.188 -0.930 -1.416 1.745 0.939 1.733
C9 -1.144 -1.647 -0.773 0.425 0.220 -6.737
C10 -2.284 -1.858 -1.735 8.229 11.464 -4.447
O11 -0.957 -2.281 0.166 0.455 -2.269 5.581
H12 1.419 4.556 1.567 1.300 6.777 3.874
H13 -0.040 1.526 -0.815 1.760 0.982 -0.200
H14 1.759 1.758 -1.337 -0.875 -1.141 1.229
H15 2.136 0.390 0.971 -2.511 -0.698 -0.983
H16 0.140 1.033 2.259 0.344 1.254 0.656
H17 -0.925 0.310 1.063 -0.030 -0.646 1.039
H18 -0.028 -1.444 1.954 -18.354 -20.468 -18.698
H19 1.124 -1.655 -0.068 0.630 -6.884 3.299
H20 1.920 -0.651 -1.359 -0.697 -0.426 1.342
H21 -2.657 -0.589 -1.716 0.550 -3.504 -0.551
H22 -2.979 -2.294 -1.401 -9.500 -6.579 4.548
H23 -1.988 -2.032 -2.787 -0.087 -0.058 0.940

Bond to hydrogen, length, relaxed length, force on H away from its neighbour:
C1–H12 0.929 1.061 7.910
C3–H13 1.170 1.092 -1.705
C3–H14 1.145 1.092 -1.593
C4–H15 1.239 1.093 -2.736
C5–H16 1.045 1.087 1.386
C5–H17 1.113 1.097 -0.457
O6–H18 0.712 0.964 33.208
C7–H19 0.941 1.087 7.567
C7–H20 1.125 1.087 -1.512
C10–H21 1.323 1.087 -3.524
C10–H22 0.886 1.084 12.407
C10–H23 1.107 1.087 -0.908

CC(C)(C)C[C@@H](C#N)c1ccco1

Energy above the relaxed shape: 7.188 eV

atom x y z Fx Fy Fz
C1 0.513 -1.491 0.637 -3.142 -5.099 8.502
C2 -0.505 -1.318 -0.225 -9.576 0.408 -5.217
C3 -1.744 -2.304 -0.051 2.371 -2.011 0.818
C4 -0.022 -1.438 -1.670 0.417 -0.555 -0.695
C5 -1.461 -0.072 -0.084 2.576 3.442 1.016
C6 -0.626 1.218 -0.665 -1.173 2.059 1.522
C7 -1.534 2.388 -0.376 -6.531 7.518 -1.257
N8 -2.346 3.412 -0.342 6.349 -8.010 0.004
C9 0.591 1.732 0.137 1.265 -3.415 -1.652
C10 1.883 1.773 -0.347 -3.841 0.194 11.671
C11 2.626 1.907 0.945 7.591 2.428 -4.260
C12 1.783 1.996 1.892 2.423 -0.078 9.383
O13 0.662 1.616 1.532 -8.093 -0.026 -2.732
H14 0.785 -2.534 0.717 0.991 -0.046 -0.362
H15 0.021 -1.338 1.782 1.134 -0.411 -2.469
H16 1.149 -0.795 0.662 5.766 4.742 -0.333
H17 -2.189 -2.313 0.903 -0.479 1.176 1.609
H18 -1.362 -3.299 0.044 0.606 -1.204 -0.634
H19 -2.578 -2.385 -0.700 -0.207 0.705 -1.340
H20 -0.844 -1.369 -2.420 0.613 0.369 0.538
H21 0.773 -0.663 -1.812 -0.601 -0.764 -0.367
H22 0.419 -2.466 -1.842 -0.225 1.116 0.325
H23 -2.401 -0.093 -0.710 1.114 -0.266 0.907
H24 -1.685 0.277 1.092 0.417 -1.369 -3.146
H25 -0.332 1.216 -1.780 -0.663 -0.148 1.842
H26 2.328 1.833 -1.144 3.829 0.482 -8.697
H27 3.766 2.266 1.134 -2.870 -1.167 -0.931
H28 1.896 2.080 3.155 -0.063 -0.071 -4.045

Bond to hydrogen, length, relaxed length, force on H away from its neighbour:
C1–H14 1.081 1.092 0.267
C1–H15 1.256 1.091 -2.746
C1–H16 0.943 1.089 7.379
C3–H17 1.053 1.092 1.651
C3–H18 1.070 1.090 1.280
C3–H19 1.060 1.092 0.930
C4–H20 1.115 1.092 -0.791
C4–H21 1.119 1.090 -0.909
C4–H22 1.132 1.092 -1.151
C5–H23 1.130 1.092 -1.425
C5–H24 1.247 1.092 -3.425
C6–H25 1.153 1.092 -1.950
C10–H26 0.915 1.076 9.471
C11–H27 1.210 1.076 -3.196
C12–H28 1.271 1.073 -4.030

CC(C)(C)C/C(O)=C/c1ccccc1

Energy above the relaxed shape: 8.449 eV

atom x y z Fx Fy Fz
C1 -1.194 -1.962 3.203 -6.989 -6.062 5.122
C2 -0.605 -1.382 2.171 11.879 3.247 -5.658
C3 0.252 -0.043 2.621 -1.836 -1.880 1.592
C4 0.620 -2.479 1.719 -1.726 5.945 -4.442
C5 -1.224 -1.011 0.916 -9.205 -1.584 3.448
C6 -0.719 -0.407 -0.213 3.242 4.131 -4.797
O7 -0.076 -1.318 -1.036 -1.544 -1.191 2.748
C8 -0.675 1.006 -0.557 3.840 -13.025 -5.029
C9 0.060 1.342 -1.692 0.870 5.797 -1.011
C10 -0.217 1.072 -2.988 -0.643 -7.721 -1.867
C11 0.636 1.324 -4.048 0.824 6.630 -1.315
C12 1.315 2.678 -3.996 -0.993 -5.591 2.144
C13 1.444 3.068 -2.611 6.787 8.399 -8.717
C14 0.859 2.603 -1.639 -5.400 -5.614 10.416
H15 -0.687 -2.362 4.075 1.118 0.415 -0.306
H16 -1.768 -2.989 2.868 1.137 2.147 0.381
H17 -2.021 -1.441 3.671 -0.408 0.688 -0.074
H18 0.785 -0.321 3.541 -0.251 0.219 -0.044
H19 -0.607 0.591 2.870 0.674 0.675 0.137
H20 0.986 0.425 1.990 -0.250 -0.139 -0.846
H21 1.094 -2.694 2.522 2.939 -2.002 5.387
H22 0.134 -3.216 1.226 -1.266 -2.719 -1.208
H23 1.396 -2.038 0.994 -1.398 -0.323 0.961
H24 -2.151 -0.266 1.308 1.951 -1.497 -1.099
H25 -1.872 -1.991 0.674 1.198 1.889 -0.288
H26 0.298 -0.915 -1.769 1.031 1.445 -2.074
H27 -1.068 1.510 0.063 -4.936 7.530 7.892
H28 -0.741 -0.023 -3.226 0.321 2.920 0.802
H29 0.449 1.057 -5.068 -0.201 -1.031 -0.127
H30 1.878 2.925 -4.878 0.253 0.805 0.269
H31 2.116 4.080 -2.469 -1.701 -2.424 -0.171
H32 0.848 2.968 -0.533 0.686 -0.075 -2.228

Bond to hydrogen, length, relaxed length, force on H away from its neighbour:
C1–H15 1.085 1.091 0.123
C1–H16 1.223 1.091 -2.440
C1–H17 1.084 1.092 0.610
C3–H18 1.099 1.091 -0.214
C3–H19 1.096 1.091 -0.107
C3–H20 1.075 1.090 0.265
C4–H21 0.957 1.092 6.426
C4–H22 1.011 1.090 3.179
C4–H23 1.150 1.089 -1.673
C5–H24 1.252 1.091 -2.679
C5–H25 1.200 1.094 -2.132
O7–H26 0.916 0.963 2.716
C8–H27 0.890 1.081 11.936
C10–H28 1.237 1.082 -2.875
C11–H29 1.071 1.081 0.413
C12–H30 1.075 1.081 0.097
C13–H31 1.223 1.082 -2.960
C14–H32 1.165 1.082 -2.146